Conformers (computed, isolated molecules, atoms numbered as in the SMILES, hydrogens last, from a machine-learned potential, ±0.1 kcal/mol):

C=C[C@@H](N/C=C\C(C)(C)C)c1ccc(OC)cc1:

conformer: shape, energy above the lowest (kcal/mol)
- 1: C1-C2-C3-N4 -9°; C2-C3-N4-C5 -77°; C3-N4-C5-C6 -155°; C5-C6-C7-C8 64°; C2-C3-C11-C12 -57°, 0.00
- 2: C1-C2-C3-N4 118°; C2-C3-N4-C5 -174°; C3-N4-C5-C6 150°; C5-C6-C7-C8 -8°; C2-C3-C11-C12 -79°, 0.46
- 3: C1-C2-C3-N4 118°; C2-C3-N4-C5 -175°; C3-N4-C5-C6 149°; C5-C6-C7-C8 117°; C2-C3-C11-C12 103°, 0.49
- 4: C1-C2-C3-N4 121°; C2-C3-N4-C5 -172°; C3-N4-C5-C6 156°; C5-C6-C7-C8 107°; C2-C3-C11-C12 -89°, 0.53
- 5: C1-C2-C3-N4 -11°; C2-C3-N4-C5 -177°; C3-N4-C5-C6 151°; C5-C6-C7-C8 110°; C2-C3-C11-C12 111°, 0.85

C=C[C@@H](N/C=C\C(C)=O)C(F)F:

- 1: C1-C2-C3-N4 128°; C2-C3-N4-C5 -153°; C3-N4-C5-C6 -175°; C5-C6-C7-C8 180°; C2-C3-C10-F11 61°; hydrogen bond N4-H···O9 1.86 Å, 0.00
- 2: C1-C2-C3-N4 121°; C2-C3-N4-C5 -88°; C3-N4-C5-C6 168°; C5-C6-C7-C8 -179°; C2-C3-C10-F11 59°; hydrogen bond N4-H···O9 1.89 Å, 0.14
- 3: C1-C2-C3-N4 129°; C2-C3-N4-C5 -151°; C3-N4-C5-C6 -173°; C5-C6-C7-C8 177°; C2-C3-C10-F11 -64°; hydrogen bond N4-H···O9 1.87 Å, 0.14
- 4: C1-C2-C3-N4 129°; C2-C3-N4-C5 -151°; C3-N4-C5-C6 -173°; C5-C6-C7-C8 177°; C2-C3-C10-F11 -64°; hydrogen bond N4-H···O9 1.87 Å, 0.22
- 5: C1-C2-C3-N4 14°; C2-C3-N4-C5 61°; C3-N4-C5-C6 171°; C5-C6-C7-C8 -179°; C2-C3-C10-F11 173°; hydrogen bond N4-H···O9 1.88 Å, 0.63

C=C[C@@H](N/C=C/C(C)=O)C1CCC1:

- 1: C1-C2-C3-N4 -6°; C2-C3-N4-C5 -80°; C3-N4-C5-C6 9°; C5-C6-C7-C8 -179°; C2-C3-C10-C11 64°, 0.00
- 2: C1-C2-C3-N4 13°; C2-C3-N4-C5 -142°; C3-N4-C5-C6 -2°; C5-C6-C7-C8 -180°; C2-C3-C10-C11 -172°, 1.11
- 3: C1-C2-C3-N4 126°; C2-C3-N4-C5 -58°; C3-N4-C5-C6 -162°; C5-C6-C7-C8 -179°; C2-C3-C10-C11 69°, 1.40
- 4: C1-C2-C3-N4 8°; C2-C3-N4-C5 -143°; C3-N4-C5-C6 -168°; C5-C6-C7-C8 -179°; C2-C3-C10-C11 -69°, 1.71
- 5: C1-C2-C3-N4 9°; C2-C3-N4-C5 -141°; C3-N4-C5-C6 8°; C5-C6-C7-C8 0°; C2-C3-C10-C11 65°, 2.22

C=C[C@@H](N/C=C/C(C)=O)c1ccc(Cl)cc1:

- 1: C1-C2-C3-N4 116°; C2-C3-N4-C5 -165°; C3-N4-C5-C6 -13°; C5-C6-C7-C8 -180°; C2-C3-C10-C11 80°, 0.00
- 2: C1-C2-C3-N4 -6°; C2-C3-N4-C5 -82°; C3-N4-C5-C6 13°; C5-C6-C7-C8 0°; C2-C3-C10-C11 134°, 0.94
- 3: C1-C2-C3-N4 117°; C2-C3-N4-C5 -164°; C3-N4-C5-C6 -12°; C5-C6-C7-C8 3°; C2-C3-C10-C11 86°, 1.11
- 4: C1-C2-C3-N4 130°; C2-C3-N4-C5 -76°; C3-N4-C5-C6 10°; C5-C6-C7-C8 179°; C2-C3-C10-C11 110°, 1.25

C=C[C@@H](N/C=C/C(C)C)C(=C)C:

- 1: C1-C2-C3-N4 117°; C2-C3-N4-C5 -164°; C3-N4-C5-C6 -14°; C5-C6-C7-C8 117°; C2-C3-C10-C11 96°, 0.00
- 2: C1-C2-C3-N4 -137°; C2-C3-N4-C5 -174°; C3-N4-C5-C6 14°; C5-C6-C7-C8 -115°; C2-C3-C10-C11 99°, 0.01
- 3: C1-C2-C3-N4 -14°; C2-C3-N4-C5 -177°; C3-N4-C5-C6 145°; C5-C6-C7-C8 123°; C2-C3-C10-C11 107°, 0.38
- 4: C1-C2-C3-N4 -14°; C2-C3-N4-C5 -177°; C3-N4-C5-C6 144°; C5-C6-C7-C8 -120°; C2-C3-C10-C11 107°, 0.68
- 5: C1-C2-C3-N4 122°; C2-C3-N4-C5 -176°; C3-N4-C5-C6 144°; C5-C6-C7-C8 123°; C2-C3-C10-C11 114°, 0.77

C=C[C@@H](N/C=C\C(C)C)c1ccc(Cl)cc1:

- 1: C1-C2-C3-N4 118°; C2-C3-N4-C5 -173°; C3-N4-C5-C6 148°; C5-C6-C7-C8 -115°; C2-C3-C10-C11 94°, 0.00
- 2: C1-C2-C3-N4 5°; C2-C3-N4-C5 -164°; C3-N4-C5-C6 -135°; C5-C6-C7-C8 -91°; C2-C3-C10-C11 139°, 0.15
- 3: C1-C2-C3-N4 -11°; C2-C3-N4-C5 -76°; C3-N4-C5-C6 -149°; C5-C6-C7-C8 -82°; C2-C3-C10-C11 122°, 0.25
- 4: C1-C2-C3-N4 -11°; C2-C3-N4-C5 -76°; C3-N4-C5-C6 -152°; C5-C6-C7-C8 -121°; C2-C3-C10-C11 -63°, 0.54
- 5: C1-C2-C3-N4 117°; C2-C3-N4-C5 61°; C3-N4-C5-C6 -142°; C5-C6-C7-C8 -110°; C2-C3-C10-C11 -160°, 0.91